**Proton affinities, calculated (isolated molecules, 298.15 K, from a machine-learned potential, ±0.5 kcal/mol)**

O=C1CC(CO)CN1C(F)(F)F

{"ion_formed": "OCC1CC(=[OH+])N(C(F)(F)F)C1", "atom": "O", "proton_affinity_kcal_per_mol": 206.8}
{"ion_formed": "O=C1CC(C[OH2+])CN1C(F)(F)F", "atom": "O", "proton_affinity_kcal_per_mol": 179.7}

O=C1CC(CO)CN1C1CC1

{"ion_formed": "OCC1CC(=[OH+])N(C2CC2)C1", "atom": "O", "proton_affinity_kcal_per_mol": 224.7}